Bond strengths of COC(=O)c1ccncc1C(N)=O, calculated (isolated molecules, 298.15 K, ±0.6 kcal/mol)

bond: radicals formed, bond dissociation enthalpy (kcal/mol)
C-H: COC(=O)c1[c]cncc1C(N)=O + [H], 113.7
N-H: COC(=O)c1ccncc1C([NH])=O + [H], 112.5
C-H: COC(=O)c1c[c]ncc1C(N)=O + [H], 108.0
C-H: COC(=O)c1ccn[c]c1C(N)=O + [H], 106.0
C-C: CO[C]=O + NC(=O)c1[c]ccnc1, 100.8
C-O: C[O] + NC(=O)c1cnccc1[C]=O, 100.7
C-H: [CH2]OC(=O)c1ccncc1C(N)=O + [H], 100.1
C-C: COC(=O)c1[c]cncc1 + N[C]=O, 97.8
C-N: COC(=O)c1ccncc1[C]=O + [NH2], 97.6
C-O: [CH3] + NC(=O)c1cnccc1C([O])=O, 89.9